**Enthalpies of isomers (calculated, gas phase, 298.15 K, machine-learned potential, ±1.4 kJ/mol)**

**C8H11F3N4O2S**

isomer                                 ΔH relative to the lowest isomer listed (kJ/mol)
O[C@@H]1CCCN[C@]1(OCc1nnns1)C(F)(F)F   22.2
O[C@@H]1CCCN[C@@]1(OCc1nnns1)C(F)(F)F  0.0

**C5H5F3O2**

isomer                        ΔH relative to the lowest isomer listed (kJ/mol)
O=C(OC(F)(F)F)C1CC1           76.9
O=C(O)[C@@H]1C[C@H]1C(F)(F)F  35.1
O=C1C[C@@H](C(F)(F)F)CO1      0.0

**C6H6N2**

isomer            ΔH relative to the lowest isomer listed (kJ/mol)
C#Cn1cnc(C)c1     157.4
C#Cc1ccc(N)[nH]1  124.0
N#CC/C=C/CC#N     46.1
C=Cc1ccncn1       12.3
N=Cc1ccncc1       0.0

**C14H16N6S**

isomer                                             ΔH relative to the lowest isomer listed (kJ/mol)
C(=N/c1ncnc2cncnc12)/[C@@H]1CN[C@@H]2SCC[C@H]2C1   12.6
C(=N/c1ncnc2cncnc12)/[C@@H]1CN[C@H]2SCC[C@@H]2C1   8.4
C(=N/c1ncnc2cncnc12)/[C@@H]1CN[C@@H]2SCC[C@@H]2C1  2.1
C(=N/c1ncnc2cncnc12)/[C@@H]1CN[C@H]2SCC[C@H]2C1    0.0